# Vibrations, calculated (gas phase, harmonic)

## CS(=O)(=O)CNC(=O)OCc1ccccc1, C10H13NO4S

Frequencies (harmonic, cm-1): 24, 36, 40, 60, 75, 108, 164, 178, 211, 220, 254, 289, 316, 348, 369, 398, 409, 456, 482, 513, 555, 568, 620, 628, 691, 698, 711, 767, 788, 797, 836, 863, 886, 936, 965, 969, 991, 1006, 1010, 1012, 1020, 1049, 1056, 1109, 1171, 1175, 1187, 1199, 1237, 1245, 1279, 1287, 1329, 1338, 1357, 1364, 1377, 1402, 1445, 1450, 1461, 1489, 1499, 1534, 1550, 1635, 1655, 1788, 3060, 3086, 3092, 3152, 3164, 3166, 3176, 3180, 3184, 3193, 3201, 3210, 3624
Zero-point energy: 6.225 eV
Entropy at 298.15 K (vibrations below 60 cm^-1 counted as 60): 524.8 J/(mol K)
Rotational constants (GHz): 0.739, 0.343, 0.283

## CS(=O)(=O)COC(=O)NCC#N, C5H8N2O4S

Frequencies (harmonic, cm-1): 23, 34, 56, 74, 97, 196, 206, 219, 250, 261, 302, 336, 353, 373, 456, 491, 513, 541, 629, 691, 700, 789, 797, 885, 914, 955, 967, 1008, 1054, 1080, 1174, 1196, 1261, 1286, 1316, 1348, 1364, 1391, 1394, 1445, 1452, 1463, 1468, 1551, 1807, 2297, 3064, 3096, 3099, 3152, 3168, 3174, 3185, 3638
Zero-point energy: 3.970 eV
Entropy at 298.15 K (vibrations below 60 cm^-1 counted as 60): 475.2 J/(mol K)
Rotational constants (GHz): 1.614, 0.459, 0.415

## CS(=O)(=O)COC(=O)NCC1CC1, C7H13NO4S

Frequencies (harmonic, cm-1): 28, 29, 49, 81, 85, 99, 198, 210, 225, 242, 266, 296, 343, 360, 369, 455, 462, 487, 520, 601, 681, 698, 783, 785, 793, 811, 849, 882, 943, 956, 969, 970, 1012, 1039, 1054, 1069, 1084, 1137, 1167, 1193, 1199, 1206, 1230, 1257, 1283, 1322, 1347, 1363, 1374, 1387, 1438, 1443, 1452, 1462, 1476, 1485, 1521, 1564, 1797, 3063, 3065, 3092, 3119, 3146, 3150, 3160, 3167, 3169, 3185, 3234, 3246, 3650
Zero-point energy: 5.724 eV
Entropy at 298.15 K (vibrations below 60 cm^-1 counted as 60): 498.4 J/(mol K)
Rotational constants (GHz): 1.451, 0.362, 0.330